**Enthalpies of isomers of C17H27BrFNOS, calculated (gas phase, 298.15 K, ±0.014 eV)**

isomer: ΔH relative to the lowest isomer listed (eV)
- CC(C)[C@@]1(Br)OC[C@H](C(C)(C)F)[C@H]1N(C)CCc1ccsc1: 0.000
- CC(C)[C@@]1(Br)OC[C@@H](C(C)(C)F)[C@@H]1N(C)CCc1ccsc1: 0.127
- CC(C)[C@@]1(Br)OC[C@@H](C(C)(C)F)[C@H]1N(C)CCc1ccsc1: 0.240
- CC(C)[C@@]1(Br)OC[C@H](C(C)(C)F)[C@@H]1N(C)CCc1ccsc1: 0.406